**Calculated conformers (isolated molecules, atoms numbered as in the SMILES, hydrogens last, machine-learned potential, ±0.004 eV)**

CS(=O)(=O)c1cccc(/C=C\c2conn2)c1:

| conformer | shape | ΔE (eV) |
| --- | --- | --- |
| 1 | C1-S2-C5-C6 -101°; C8-C9-C10-C11 -139°; C10-C11-C12-C13 -6° | 0.000 |
| 2 | C1-S2-C5-C6 95°; C8-C9-C10-C11 -142°; C10-C11-C12-C13 -165° | 0.008 |
| 3 | C1-S2-C5-C6 93°; C8-C9-C10-C11 73°; C10-C11-C12-C13 11° | 0.034 |
| 4 | C1-S2-C5-C6 95°; C8-C9-C10-C11 92°; C10-C11-C12-C13 4° | 0.037 |

CS(=O)(=O)c1cccc(/C=N/O)c1:

| conformer | shape | ΔE (eV) |
| --- | --- | --- |
| 1 | C1-S2-C5-C6 88°; C8-C9-C10-N11 -1°; C10-N11-O12-H21 -180° | 0.000 |
| 2 | C1-S2-C5-C6 -92°; C8-C9-C10-N11 175°; C10-N11-O12-H21 -180° | 0.011 |

CS(=O)(=O)c1cccc(/C=N/O)c1O[C@]12CCC[C@H]1C2:

| conformer | shape | ΔE (eV) |
| --- | --- | --- |
| 1 | C1-S2-C5-C6 122°; C8-C9-C10-N11 29°; C10-N11-O12-H28 -178°; C9-C13-O14-C15 71°; C13-O14-C15-C16 -112° | 0.000 |
| 2 | C1-S2-C5-C6 -121°; C8-C9-C10-N11 -21°; C10-N11-O12-H28 180°; C9-C13-O14-C15 -65°; C13-O14-C15-C16 142° | 0.001 |
| 3 | C1-S2-C5-C6 -118°; C8-C9-C10-N11 -13°; C10-N11-O12-H28 180°; C9-C13-O14-C15 -93°; C13-O14-C15-C16 -158° | 0.007 |
| 4 | C1-S2-C5-C6 -119°; C8-C9-C10-N11 -21°; C10-N11-O12-H28 179°; C9-C13-O14-C15 -68°; C13-O14-C15-C16 -33° | 0.151 |
| 5 | C1-S2-C5-C6 -117°; C8-C9-C10-N11 -13°; C10-N11-O12-H28 179°; C9-C13-O14-C15 -93°; C13-O14-C15-C16 -156° | 0.173 |